# Computed reaction enthalpies from bond strengths (gas phase, 298.15 K, bond dissociation enthalpies in kJ/mol, ±2 kJ/mol)

CCC1CC(N(C)C)C(=O)O1 + water, O → CC(O)C1CC(N(C)C)C(=O)O1 + hydrogen, [H][H]
Broken: C-H in CCC1CC(N(C)C)C(=O)O1 418, O-H in water, O 496
Formed: C-O in CC(O)C1CC(N(C)C)C(=O)O1 406, H-H in hydrogen, [H][H] 435
ΔH = 914 - 841 = 73 kJ/mol

CCC1CC(N)OC1=O + chlorine, ClCl → hydrogen chloride, Cl + CC(Cl)C1CC(N)OC1=O
Broken: H-C in CCC1CC(N)OC1=O 415, Cl-Cl in chlorine, ClCl 242
Formed: H-Cl in hydrogen chloride, Cl 431, C-Cl in CC(Cl)C1CC(N)OC1=O 353
ΔH = 657 - 784 = -127 kJ/mol

CCC1CC(NC(C)=O)OC1=O + chlorine, ClCl → CC(=O)NC1CC(CCCl)C(=O)O1 + hydrogen chloride, Cl
Broken: C-H in CCC1CC(NC(C)=O)OC1=O 424, Cl-Cl in chlorine, ClCl 242
Formed: C-Cl in CC(=O)NC1CC(CCCl)C(=O)O1 353, H-Cl in hydrogen chloride, Cl 431
ΔH = 666 - 784 = -118 kJ/mol

CCC1CC(O)OC1=O + ammonia, N → hydroxylamine, NO + CCC1CCOC1=O
Broken: O-C in CCC1CC(O)OC1=O 422, N-H in ammonia, N 449
Formed: O-N in hydroxylamine, NO 266, C-H in CCC1CCOC1=O 406
ΔH = 871 - 672 = 199 kJ/mol

CCC1CC(OC(C)=O)C(=O)O1 + chloromethane, CCl → CCC1CC(OC)C(=O)O1 + acetyl chloride, CC(=O)Cl
Broken: O-C in CCC1CC(OC(C)=O)C(=O)O1 417, C-Cl in chloromethane, CCl 350
Formed: O-C in CCC1CC(OC)C(=O)O1 355, C-Cl in acetyl chloride, CC(=O)Cl 352
ΔH = 767 - 707 = 60 kJ/mol

CCC1CC(SC)OC1=O + methane, C → ethane, CC + CSC1CC(C)C(=O)O1
Broken: C-C in CCC1CC(SC)OC1=O 379, C-H in methane, C 438
Formed: C-C in ethane, CC 377, C-H in CSC1CC(C)C(=O)O1 428
ΔH = 817 - 805 = 12 kJ/mol